Computed proton affinities (isolated molecules, 298.15 K, ±0.4 kcal/mol):

O=[N+]([O-])NC1CCCO1

ion formed	atom	proton affinity (kcal/mol)
O=[N+]([O-])NC1CCC[OH+]1	O	193.8
O=[N+]([O-])[NH2+]C1CCCO1	N	190.5

O=[N+]([O-])OC1CCCO1

ion formed	atom	proton affinity (kcal/mol)
O=[N+]([O-])OC1CCC[OH+]1	O	187.9

OC1CC(Br)CO1

ion formed	atom	proton affinity (kcal/mol)
[OH2+]C1CC(Br)CO1	O	195.0
OC1CC(Br)C[OH+]1	O	193.6

OC1CC(Cl)CO1

ion formed	atom	proton affinity (kcal/mol)
[OH2+]C1CC(Cl)CO1	O	194.6
OC1CC(Cl)C[OH+]1	O	193.2

OC1CC(F)CO1

ion formed	atom	proton affinity (kcal/mol)
[OH2+]C1CC(F)CO1	O	194.4
OC1CC(F)C[OH+]1	O	193.0

OC1CC(S)CO1

ion formed	atom	proton affinity (kcal/mol)
[OH2+]C1CC(S)CO1	O	198.2
OC1CC([SH2+])CO1	S	195.6